Tautomers, calculated (isolated molecules, 298.15 K, ±0.4 kcal/mol)

tautomer A	tautomer B	ΔH (A to B) (kcal/mol)	ΔG (A to B) (kcal/mol)	B at equilibrium (%)
ONC(=S)NC1CO1	O=NC(S)NC1CO1	26.6	26.1	<1
ONC(=S)NC1CO1	ON=C(S)NC1CO1	4.5	3.9	<1
ONC(=S)NC1CO1	ONC(S)=NC1CO1	9.5	9.6	<1
[SiH3]NC(=S)NS	[SiH3]N=C(S)NS	15.5	14.2	<1
[SiH3]NC(=S)NS	[SiH3]NC(S)=NS	10.1	9.4	<1
C#CCNCC(=O)O	C#CCNC=C(O)O	21.3	21.3	<1
C=C(C)NCC(=O)O	CC(C)=NC=C(O)O	12.5	12.4	<1
C=C(C)NCC(=O)O	C=C(C)NC=C(O)O	23.5	23.9	<1
C=C(C)NCC(=O)O	CC(C)=NCC(=O)O	-4.2	-4.6	>99
C=CCNCC(=O)O	C=CCNC=C(O)O	21.3	20.9	<1
CC(=O)CNCC(=O)O	C=C(O)CNC=C(O)O	34.4	35.2	<1
CC(=O)CNCC(=O)O	C=C(O)CNCC(=O)O	9.3	10.0	<1
CC(=O)CNCC(=O)O	CC(O)=CNCC(=O)O	6.6	6.8	<1
CC(=O)CNCC(=O)O	CC(=O)CNC=C(O)O	21.3	20.8	<1